Enthalpies of homolysis, calculated (gas phase, 298.15 K, some bonds left out, from a machine-learned potential, ±0.019 eV)

C=CC=NC#N:

bond,radicals formed,enthalpy of homolysis (eV)
C-C,vinyl radical ([CH]=C) + [CH]=NC#N,4.790
C-N,C=CC=[N] + [C]#N,4.517
C-H,[CH]=CC=NC#N + hydrogen atom ([H]),4.869
C-H,C=[C]C=NC#N + hydrogen atom ([H]),4.458
C-H,C=C[C]=NC#N + hydrogen atom ([H]),4.421

C=CC=NC(=C)C:

bond,radicals formed,enthalpy of homolysis (eV)
C-C,vinyl radical ([CH]=C) + [CH]=NC(=C)C,4.582
C-N,C=CC=[N] + C=[C]C,3.861
C-C,C=[C]N=CC=C + methyl radical ([CH3]),3.664
C-H,[CH]=CC=NC(=C)C + hydrogen atom ([H]),4.850
C-H,C=[C]C=NC(=C)C + hydrogen atom ([H]),4.534
C-H,C=C[C]=NC(=C)C + hydrogen atom ([H]),4.225
C-H,[CH]=C(C)N=CC=C + hydrogen atom ([H]),4.913
C-H,[CH2]C(=C)N=CC=C + hydrogen atom ([H]),3.888

C=CC=NC(=O)OC:

bond,radicals formed,enthalpy of homolysis (eV)
C-C,vinyl radical ([CH]=C) + [CH]=NC(=O)OC,4.642
C-N,C=CC=[N] + CO[C]=O,3.616
C-O,C=CC=N[C]=O + methoxy radical (C[O]),3.285
C-O,C=CC=NC([O])=O + methyl radical ([CH3]),3.759
C-H,[CH]=CC=NC(=O)OC + hydrogen atom ([H]),4.864
C-H,C=[C]C=NC(=O)OC + hydrogen atom ([H]),4.603
C-H,C=C[C]=NC(=O)OC + hydrogen atom ([H]),4.320
C-H,[CH2]OC(=O)N=CC=C + hydrogen atom ([H]),4.299

C=CC=NC(C)(C)C:

bond,radicals formed,enthalpy of homolysis (eV)
C-N,C=CC=[N] + tert-butyl radical (C[C](C)C),3.218
C-C,C=CC=N[C](C)C + methyl radical ([CH3]),2.942
C-H,[CH]=CC=NC(C)(C)C + hydrogen atom ([H]),4.844
C-H,C=[C]C=NC(C)(C)C + hydrogen atom ([H]),4.845
C-H,C=C[C]=NC(C)(C)C + hydrogen atom ([H]),4.046
C-H,[CH2]C(C)(C)N=CC=C + hydrogen atom ([H]),4.393

C=CC=NC(C)C:

bond,radicals formed,enthalpy of homolysis (eV)
C-C,vinyl radical ([CH]=C) + [CH]=NC(C)C,4.508
C-N,C=CC=[N] + isopropyl radical (C[CH]C),3.347
C-C,C=CC=N[CH]C + methyl radical ([CH3]),3.066
C-H,[CH]=CC=NC(C)C + hydrogen atom ([H]),4.845
C-H,C=[C]C=NC(C)C + hydrogen atom ([H]),4.597
C-H,C=C[C]=NC(C)C + hydrogen atom ([H]),4.250
C-H,C=CC=N[C](C)C + hydrogen atom ([H]),3.441
C-H,[CH2]C(C)N=CC=C + hydrogen atom ([H]),4.455

C=CC=NC(N)=O:

bond,radicals formed,enthalpy of homolysis (eV)
C-C,vinyl radical ([CH]=C) + [CH]=NC(N)=O,4.720
C-N,C=CC=[N] + N[C]=O,3.532
C-N,C=CC=N[C]=O + amino radical ([NH2]),3.404
C-H,[CH]=CC=NC(N)=O + hydrogen atom ([H]),4.864
C-H,C=[C]C=NC(N)=O + hydrogen atom ([H]),4.670
C-H,C=C[C]=NC(N)=O + hydrogen atom ([H]),4.448
N-H,C=CC=NC([NH])=O + hydrogen atom ([H]),4.986